Vibrations (computed, gas phase, harmonic):

C[C@H](OC(F)(F)F)[C@@H]1CCC[C@H]1CNc1ccccc1, C15H20F3NO

Frequencies (harmonic, cm-1): 21, 33, 41, 45, 49, 75, 91, 122, 167, 181, 210, 219, 228, 244, 288, 324, 328, 344, 409, 416, 439, 462, 483, 508, 519, 541, 553, 593, 626, 629, 635, 673, 683, 704, 761, 830, 836, 848, 854, 868, 885, 902, 926, 939, 960, 974, 988, 990, 1001, 1010, 1029, 1048, 1054, 1090, 1094, 1104, 1121, 1130, 1154, 1170, 1172, 1184, 1199, 1204, 1224, 1253, 1266, 1273, 1282, 1295, 1308, 1316, 1319, 1336, 1351, 1354, 1361, 1363, 1372, 1393, 1403, 1421, 1425, 1473, 1493, 1498, 1501, 1509, 1516, 1525, 1535, 1554, 1637, 1658, 2946, 3023, 3027, 3033, 3038, 3055, 3057, 3060, 3066, 3103, 3106, 3112, 3140, 3152, 3166, 3180, 3189, 3202, 3210, 3607
Zero-point energy: 210.0 kcal/mol
Entropy at 298.15 K (vibrations below 60 cm^-1 counted as 60): 588.3 J/(mol K)
Rotational constants (GHz): 0.440, 0.215, 0.166

COC[C@H](F)C(=O)NCC(C)C, C8H16FNO2

Frequencies (harmonic, cm-1): 27, 40, 66, 74, 78, 109, 168, 199, 226, 234, 253, 258, 291, 330, 352, 375, 390, 488, 534, 575, 620, 639, 805, 808, 848, 905, 930, 967, 973, 997, 1009, 1054, 1091, 1120, 1153, 1179, 1183, 1190, 1216, 1238, 1272, 1284, 1308, 1353, 1358, 1364, 1377, 1400, 1409, 1423, 1429, 1479, 1485, 1490, 1501, 1502, 1504, 1512, 1518, 1520, 1587, 1752, 2997, 3003, 3026, 3027, 3036, 3049, 3052, 3058, 3094, 3099, 3108, 3111, 3118, 3122, 3146, 3651
Zero-point energy: 152.3 kcal/mol
Entropy at 298.15 K (vibrations below 60 cm^-1 counted as 60): 499.8 J/(mol K)
Rotational constants (GHz): 1.743, 0.441, 0.430

C[C@H](c1ccc2c(c1)NCOC2)C1Oc2ccccc2O1, C17H17NO3

Frequencies (harmonic, cm-1): 21, 26, 52, 66, 114, 137, 142, 166, 226, 233, 255, 286, 298, 329, 359, 376, 419, 427, 444, 447, 478, 506, 535, 562, 570, 581, 624, 638, 666, 701, 736, 742, 745, 749, 790, 803, 816, 833, 853, 871, 893, 918, 924, 942, 959, 962, 964, 975, 1023, 1028, 1030, 1077, 1086, 1095, 1109, 1116, 1141, 1150, 1170, 1172, 1177, 1205, 1235, 1261, 1270, 1270, 1292, 1307, 1315, 1327, 1338, 1352, 1378, 1382, 1391, 1409, 1417, 1426, 1449, 1492, 1497, 1499, 1502, 1513, 1515, 1529, 1548, 1627, 1654, 1667, 1676, 2982, 3013, 3044, 3046, 3075, 3102, 3119, 3136, 3143, 3164, 3188, 3190, 3190, 3204, 3218, 3221, 3560
Zero-point energy: 195.7 kcal/mol
Entropy at 298.15 K (vibrations below 60 cm^-1 counted as 60): 544.0 J/(mol K)
Rotational constants (GHz): 0.471, 0.278, 0.228

CCN([C@H](N)c1ccncn1)[C@]1(N)CCOC1, C11H19N5O

Frequencies (harmonic, cm-1): 27, 44, 58, 76, 101, 119, 168, 185, 202, 221, 259, 270, 280, 314, 323, 342, 369, 375, 383, 429, 465, 477, 514, 625, 639, 656, 683, 728, 760, 803, 821, 830, 862, 882, 893, 900, 953, 971, 974, 984, 995, 1007, 1016, 1022, 1037, 1072, 1088, 1098, 1113, 1125, 1154, 1168, 1179, 1192, 1216, 1228, 1236, 1243, 1259, 1280, 1295, 1321, 1325, 1337, 1356, 1370, 1383, 1403, 1412, 1417, 1420, 1435, 1479, 1502, 1502, 1511, 1512, 1524, 1527, 1598, 1626, 1669, 1679, 2994, 3017, 3037, 3044, 3053, 3079, 3080, 3097, 3117, 3118, 3125, 3130, 3179, 3188, 3219, 3481, 3492, 3564, 3571
Zero-point energy: 195.7 kcal/mol
Entropy at 298.15 K (vibrations below 60 cm^-1 counted as 60): 534.2 J/(mol K)
Rotational constants (GHz): 0.919, 0.288, 0.272